Computed conformers of COCNCOC (isolated molecules, atoms numbered as in the SMILES, hydrogens last, from a machine-learned potential, ±0.1 kcal/mol)

conformer: shape, energy above the lowest (kcal/mol)
1: C1-O2-C3-N4 68°; O2-C3-N4-C5 80°; C3-N4-C5-O6 67°; N4-C5-O6-C7 -175°, 0.00
2: C1-O2-C3-N4 65°; O2-C3-N4-C5 56°; C3-N4-C5-O6 -82°; N4-C5-O6-C7 179°, 0.16
3: C1-O2-C3-N4 -68°; O2-C3-N4-C5 158°; C3-N4-C5-O6 62°; N4-C5-O6-C7 -180°, 0.29
4: C1-O2-C3-N4 -67°; O2-C3-N4-C5 160°; C3-N4-C5-O6 56°; N4-C5-O6-C7 67°, 0.45
5: C1-O2-C3-N4 -173°; O2-C3-N4-C5 79°; C3-N4-C5-O6 65°; N4-C5-O6-C7 -176°, 1.99

18
COCNCOC conformer 1, 0.00 kcal/mol
C -2.889 -0.365 0.187
O -1.902 0.325 -0.554
C -0.965 0.970 0.268
N -0.140 0.017 0.982
C 0.922 -0.532 0.210
O 1.883 0.463 -0.115
C 2.873 -0.047 -0.979
H -3.449 0.330 0.821
H -2.445 -1.137 0.815
H -3.565 -0.818 -0.531
H -1.471 1.594 1.011
H -0.383 1.602 -0.404
H 0.198 0.398 1.853
H 0.504 -0.949 -0.711
H 1.408 -1.335 0.773
H 3.564 0.762 -1.195
H 3.422 -0.872 -0.514
H 2.433 -0.405 -1.915

18
COCNCOC conformer 2, 0.16 kcal/mol
C -1.961 0.871 -0.827
O -0.839 1.610 -0.398
C -0.563 1.438 0.974
N -0.170 0.128 1.411
C 0.953 -0.466 0.774
O 0.599 -1.064 -0.464
C 1.726 -1.632 -1.089
H -2.184 1.189 -1.841
H -1.754 -0.200 -0.828
H -2.829 1.076 -0.190
H 0.253 2.129 1.179
H -1.438 1.726 1.565
H -0.939 -0.518 1.498
H 1.709 0.310 0.607
H 1.381 -1.240 1.421
H 1.389 -2.096 -2.011
H 2.473 -0.868 -1.325
H 2.193 -2.393 -0.454

18
COCNCOC conformer 3, 0.29 kcal/mol
C -1.529 -0.307 -2.632
O -1.248 -1.383 -1.759
C -0.781 -0.954 -0.511
N 0.528 -0.341 -0.614
C 0.863 0.530 0.454
O 0.895 -0.160 1.698
C 1.222 0.710 2.755
H -0.637 0.286 -2.831
H -2.301 0.341 -2.205
H -1.897 -0.739 -3.558
H -0.789 -1.841 0.122
H -1.455 -0.205 -0.079
H 1.242 -1.044 -0.745
H 0.116 1.330 0.511
H 1.844 0.977 0.267
H 1.245 0.123 3.668
H 2.204 1.170 2.600
H 0.478 1.507 2.860

18
COCNCOC conformer 4, 0.45 kcal/mol
C -2.577 -1.272 0.696
O -2.152 -0.586 -0.466
C -0.758 -0.540 -0.586
N -0.163 0.276 0.450
C 1.226 0.038 0.689
O 2.084 0.163 -0.437
C 2.170 1.488 -0.905
H -2.226 -0.775 1.600
H -2.209 -2.302 0.690
H -3.663 -1.279 0.677
H -0.321 -1.542 -0.499
H -0.570 -0.166 -1.594
H -0.370 1.254 0.308
H 1.357 -0.991 1.019
H 1.559 0.721 1.476
H 1.217 1.842 -1.309
H 2.909 1.502 -1.700
H 2.488 2.169 -0.108